Calculated proton affinities (gas phase, 298.15 K, ±0.02 eV):

**N#CN1CCN(F)CC1**

ion formed: atom | proton affinity (eV)
[NH+]#CN1CCN(F)CC1: N | 8.770
N#CN1CC[NH+](F)CC1: N | 8.539
N#C[NH+]1CCN(F)CC1: N | 8.108

**Nc1ncc(Br)cn1**

Nc1ncc(Br)c[nH+]1: N | 9.284
[NH3+]c1ncc(Br)cn1: N | 8.696

**C=CCOC(=O)CCF**

C=CCOC(=[OH+])CCF: O | 8.772
C=CC[OH+]C(=O)CCF: O | 8.073